**Calculated tautomers (isolated molecules, 298.15 K, machine-learned potential, ±0.4 kcal/mol)**

tautomer A	tautomer B	ΔH (A to B) (kcal/mol)	ΔG (A to B) (kcal/mol)	B at equilibrium (%)
Sc1cnn[nH]1	SC1=NN=NC1	17.4	17.4	<1
Sc1cnn[nH]1	S=C1CN=NN1	9.8	10.0	<1
Sc1cnn[nH]1	S=c1cn[nH][nH]1	12.8	13.3	<1
Sc1cnn[nH]1	Sc1cn[nH]n1	-3.5	-3.7	>99
c1coc(-c2cnn[nH]2)c1	c1coc(-c2cn[nH]n2)c1	-3.5	-3.4	>99
c1coc(-c2cnn[nH]2)c1	c1coc(-c2c[nH]nn2)c1	-0.5	-0.4	68
c1csc(-c2cnn[nH]2)c1	c1csc(-c2c[nH]nn2)c1	-1.1	-1.1	87
c1csc(-c2cnn[nH]2)c1	c1csc(-c2cn[nH]n2)c1	-4.7	-4.6	>99